Computed conformers (gas phase, atoms numbered as in the SMILES, hydrogens last, from a machine-learned potential, ±0.1 kcal/mol)

**OC1CCN(C(F)(F)F)CC1**

{"conformer": "1", "shape": "H12-O1-C2-C3 -179°; C4-N5-C6-F7 176°; O1 on C2 axial; C6 on N5 equatorial", "delta_e_kcal_per_mol": 0.00}
{"conformer": "2", "shape": "H12-O1-C2-C3 180°; C4-N5-C6-F7 176°; O1 on C2 equatorial; C6 on N5 equatorial", "delta_e_kcal_per_mol": 0.14}
{"conformer": "3", "shape": "H12-O1-C2-C3 -62°; C4-N5-C6-F7 56°; O1 on C2 equatorial; C6 on N5 equatorial", "delta_e_kcal_per_mol": 0.22}
{"conformer": "4", "shape": "H12-O1-C2-C3 62°; C4-N5-C6-F7 -64°; O1 on C2 axial; C6 on N5 equatorial", "delta_e_kcal_per_mol": 1.16}
{"conformer": "5", "shape": "H12-O1-C2-C3 -178°; C4-N5-C6-F7 -172°; O1 on C2 equatorial; C6 on N5 axial", "delta_e_kcal_per_mol": 1.87}

**COc1ccc(C(=O)O)c(C(F)(F)F)c1**

{"conformer": "1", "shape": "C1-O2-C3-C4 179°; C5-C6-C7-O8 153°; C6-C7-O9-H21 177°; C6-C10-C11-F12 -47°", "delta_e_kcal_per_mol": 0.00}
{"conformer": "2", "shape": "C1-O2-C3-C4 0°; C5-C6-C7-O8 155°; C6-C7-O9-H21 177°; C6-C10-C11-F12 -167°", "delta_e_kcal_per_mol": 0.06}
{"conformer": "3", "shape": "C1-O2-C3-C4 -180°; C5-C6-C7-O8 35°; C6-C7-O9-H21 -179°; C6-C10-C11-F12 40°", "delta_e_kcal_per_mol": 0.07}
{"conformer": "4", "shape": "C1-O2-C3-C4 0°; C5-C6-C7-O8 38°; C6-C7-O9-H21 -1°; C6-C10-C11-F12 46°", "delta_e_kcal_per_mol": 3.47}
{"conformer": "5", "shape": "C1-O2-C3-C4 -179°; C5-C6-C7-O8 39°; C6-C7-O9-H21 -1°; C6-C10-C11-F12 167°", "delta_e_kcal_per_mol": 3.53}

**N#CCN(C=O)CF**

{"conformer": "1", "shape": "C2-C3-N4-C5 127°; C3-N4-C5-O6 -5°; C3-N4-C7-F8 -73°", "delta_e_kcal_per_mol": 0.00}
{"conformer": "2", "shape": "C2-C3-N4-C5 87°; C3-N4-C5-O6 5°; C3-N4-C7-F8 75°", "delta_e_kcal_per_mol": 1.81}
{"conformer": "3", "shape": "C2-C3-N4-C5 119°; C3-N4-C5-O6 175°; C3-N4-C7-F8 -70°", "delta_e_kcal_per_mol": 2.20}

**N#C[C@@H](CCc1ccccc1)CC(=O)O**

{"conformer": "1", "shape": "C2-C3-C4-C5 -63°; C3-C4-C5-C6 -180°; C4-C5-C6-C7 -93°; C2-C3-C12-C13 166°; C3-C12-C13-O14 -13°", "delta_e_kcal_per_mol": 0.00}
{"conformer": "2", "shape": "C2-C3-C4-C5 45°; C3-C4-C5-C6 62°; C4-C5-C6-C7 -109°; C2-C3-C12-C13 167°; C3-C12-C13-O14 -11°", "delta_e_kcal_per_mol": 0.12}
{"conformer": "3", "shape": "C2-C3-C4-C5 -60°; C3-C4-C5-C6 -60°; C4-C5-C6-C7 103°; C2-C3-C12-C13 175°; C3-C12-C13-O14 127°", "delta_e_kcal_per_mol": 0.22}
{"conformer": "4", "shape": "C2-C3-C4-C5 -58°; C3-C4-C5-C6 -58°; C4-C5-C6-C7 -75°; C2-C3-C12-C13 -61°; C3-C12-C13-O14 -2°", "delta_e_kcal_per_mol": 0.54}
{"conformer": "5", "shape": "C2-C3-C4-C5 -60°; C3-C4-C5-C6 -179°; C4-C5-C6-C7 88°; C2-C3-C12-C13 69°; C3-C12-C13-O14 19°", "delta_e_kcal_per_mol": 0.87}

**C=Cc1nnc2c(n1)[C@@H](/N=N/C1CC1)C[C@@H](SC)[C@@H]2[Si](C)(C)C**

{"conformer": "1", "shape": "C1-C2-C3-N4 -2°; C7-C9-N10-N11 -127°; N10-N11-C12-C13 -147°; C15-C16-S17-C18 -76°; C16-C19-Si20-C21 151°", "delta_e_kcal_per_mol": 0.00}
{"conformer": "2", "shape": "C1-C2-C3-N4 180°; C7-C9-N10-N11 -121°; N10-N11-C12-C13 -39°; C15-C16-S17-C18 -167°; C16-C19-Si20-C21 -90°", "delta_e_kcal_per_mol": 0.01}
{"conformer": "3", "shape": "C1-C2-C3-N4 -2°; C7-C9-N10-N11 -123°; N10-N11-C12-C13 145°; C15-C16-S17-C18 61°; C16-C19-Si20-C21 51°", "delta_e_kcal_per_mol": 0.32}
{"conformer": "4", "shape": "C1-C2-C3-N4 180°; C7-C9-N10-N11 -119°; N10-N11-C12-C13 147°; C15-C16-S17-C18 -169°; C16-C19-Si20-C21 176°", "delta_e_kcal_per_mol": 1.01}
{"conformer": "5", "shape": "C1-C2-C3-N4 178°; C7-C9-N10-N11 48°; N10-N11-C12-C13 144°; C15-C16-S17-C18 -75°; C16-C19-Si20-C21 158°", "delta_e_kcal_per_mol": 1.09}

**C=Cc1nnc2c(n1)[C@@H](/N=N/C1CC1)C[C@H](SC)[C@H]2[Si](C)(C)C**

{"conformer": "1", "shape": "C1-C2-C3-N4 179°; C7-C9-N10-N11 -119°; N10-N11-C12-C13 148°; C15-C16-S17-C18 177°; C16-C19-Si20-C21 92°", "delta_e_kcal_per_mol": 0.00}
{"conformer": "2", "shape": "C1-C2-C3-N4 180°; C7-C9-N10-N11 -120°; N10-N11-C12-C13 -145°; C15-C16-S17-C18 56°; C16-C19-Si20-C21 -149°", "delta_e_kcal_per_mol": 0.08}
{"conformer": "3", "shape": "C1-C2-C3-N4 180°; C7-C9-N10-N11 -120°; N10-N11-C12-C13 147°; C15-C16-S17-C18 -59°; C16-C19-Si20-C21 -152°", "delta_e_kcal_per_mol": 1.42}
{"conformer": "4", "shape": "C1-C2-C3-N4 1°; C7-C9-N10-N11 -116°; N10-N11-C12-C13 149°; C15-C16-S17-C18 78°; C16-C19-Si20-C21 85°", "delta_e_kcal_per_mol": 1.66}
{"conformer": "5", "shape": "C1-C2-C3-N4 0°; C7-C9-N10-N11 -131°; N10-N11-C12-C13 -41°; C15-C16-S17-C18 56°; C16-C19-Si20-C21 93°", "delta_e_kcal_per_mol": 2.09}